Computed reaction enthalpies from bond strengths (gas phase, 298.15 K, bond dissociation enthalpies in kJ/mol, machine-learned potential, ±2 kJ/mol)

CCC1CCN(N)C1 + hydrogen sulfide, S -> methanethiol, CS + CC1CCN(N)C1: ΔH 19 kJ/mol
  broken: C-C in CCC1CCN(N)C1 375, S-H in hydrogen sulfide, S 380
  formed: C-S in methanethiol, CS 311, C-H in CC1CCN(N)C1 425

CCC1CCN(OC)C1 + hydrogen bromide, Br -> bromomethane, CBr + CON1CCC(C)C1: ΔH 21 kJ/mol
  broken: C-C in CCC1CCN(OC)C1 376, Br-H in hydrogen bromide, Br 365
  formed: C-Br in bromomethane, CBr 294, C-H in CON1CCC(C)C1 426